**Effects of one substituent, calculated (gas phase, 298.15 K, machine-learned potential, ±0.6 kcal/mol)**

Bond dissociation enthalpy

substituent	molecule	product	bond dissociation enthalpy (kcal/mol)
methoxy	COCc1cccc(C=[N+]=[N-])c1	COCc1cc[c]c(C=[N+]=[N-])c1 + [H]	113.3
methoxycarbonyl	COC(=O)Cc1cccc(C=[N+]=[N-])c1	COC(=O)Cc1cc[c]c(C=[N+]=[N-])c1 + [H]	113.3
tert-butyl	CC(C)(C)Cc1cccc(C=[N+]=[N-])c1	CC(C)(C)Cc1cc[c]c(C=[N+]=[N-])c1 + [H]	113.4
ethynyl	C#CCc1cccc(C=[N+]=[N-])c1	C#CCc1cc[c]c(C=[N+]=[N-])c1 + [H]	113.4
methylsulfonyl	CS(=O)(=O)Cc1cccc(C=[N+]=[N-])c1	CS(=O)(=O)Cc1cc[c]c(C=[N+]=[N-])c1 + [H]	113.4
ethyl	CCCc1cccc(C=[N+]=[N-])c1	CCCc1cc[c]c(C=[N+]=[N-])c1 + [H]	113.4
H	Cc1cccc(C=[N+]=[N-])c1	Cc1cc[c]c(C=[N+]=[N-])c1 + [H]	113.4
cyano	N#CCc1cccc(C=[N+]=[N-])c1	N#CCc1cc[c]c(C=[N+]=[N-])c1 + [H]	113.5

Deprotonation enthalpy

substituent	molecule	product	deprotonation enthalpy (kcal/mol)
formyl	CC(=O)OCNC(=O)OCC=O	CC(=O)OCNC(=O)O[CH-]C=O	345.5
nitro	CC(=O)OCNC(=O)OC[N+](=O)[O-]	CC(=O)OCNC(=O)O[CH-][N+](=O)[O-]	348.3
carboxy	CC(=O)OCNC(=O)OCC(=O)O	CC(=O)OCNC(=O)O[CH-]C(=O)O	360.0
acetyl	CC(=O)COC(=O)NCOC(C)=O	CC(=O)[CH-]OC(=O)NCOC(C)=O	360.4
methylsulfonyl	CC(=O)OCNC(=O)OCS(C)(=O)=O	CC(=O)OCNC(=O)O[CH-]S(C)(=O)=O	360.8
cyano	CC(=O)OCNC(=O)OCC#N	CC(=O)OCNC(=O)O[CH-]C#N	364.4
methoxycarbonyl	COC(=O)COC(=O)NCOC(C)=O	COC(=O)[CH-]OC(=O)NCOC(C)=O	364.7
carbamoyl	CC(=O)OCNC(=O)OCC(N)=O	CC(=O)OCNC(=O)O[CH-]C(N)=O	368.9

Proton affinity

substituent	molecule	product	proton affinity (kcal/mol)
methylsulfonyl	CS(=O)(=O)c1ccc2ccc(N)cc2n1	CS(=O)(=O)c1ccc2ccc(N)cc2[nH+]1	228.7
acetyl	CC(=O)c1ccc2ccc(N)cc2n1	CC(=O)c1ccc2ccc(N)cc2[nH+]1	235.2
H	Nc1ccc2cccnc2c1	Nc1ccc2ccc[nH+]c2c1	235.6
vinyl	C=Cc1ccc2ccc(N)cc2n1	C=Cc1ccc2ccc(N)cc2[nH+]1	237.6
amino	Nc1ccc2ccc(N)nc2c1	Nc1ccc2ccc(N)[nH+]c2c1	237.9
hydroxymethyl	Nc1ccc2ccc(CO)nc2c1	Nc1ccc2ccc(CO)[nH+]c2c1	238.3
ethyl	CCc1ccc2ccc(N)cc2n1	CCc1ccc2ccc(N)cc2[nH+]1	239.3
aminomethyl	NCc1ccc2ccc(N)cc2n1	NCc1ccc2ccc(N)cc2[nH+]1	244.6